A molecule relaxed and distorted, calculated positions (Å). Atoms in the order of the SMILES, hydrogens last

## CC#CC[C@H](C(=O)O)[C@@H]1CO1

Relaxed:
atom  x (Å)   y (Å)   z (Å)
C1    2.999   -1.367  -1.715
C2    1.781   -0.587  -1.512
C3    0.780   0.069   -1.366
C4    -0.444  0.844   -1.161
C5    -1.208  0.375   0.077
C6    -2.537  1.115   0.203
O7    -2.959  1.869   -0.627
O8    -3.236  0.839   1.314
C9    -0.380  0.531   1.326
C10   0.274   -0.616  1.941
O11   -0.932  -0.078  2.508
H12   3.852   -0.710  -1.878
H13   2.901   -2.017  -2.582
H14   3.212   -1.988  -0.847
H15   -0.206  1.904   -1.055
H16   -1.097  0.764   -2.028
H17   -1.451  -0.687  -0.026
H18   -2.705  0.278   1.900
H19   0.035   1.519   1.501
H20   1.154   -0.468  2.552
H21   0.166   -1.586  1.473

48.5 kcal/mol higher:
atom  x (Å)   y (Å)   z (Å)
C1    2.999   -1.367  -1.715
C2    1.781   -0.587  -1.512
C3    0.780   0.069   -1.366
C4    -0.444  0.844   -1.161
C5    -1.208  0.375   0.077
C6    -2.452  0.963   0.369
O7    -2.959  1.869   -0.627
O8    -3.236  0.839   1.314
C9    -0.380  0.531   1.326
C10   0.274   -0.616  1.941
O11   -0.932  -0.078  2.508
H12   3.852   -0.710  -1.878
H13   2.901   -2.017  -2.582
H14   3.212   -1.988  -0.847
H15   -0.206  1.904   -1.055
H16   -1.097  0.764   -2.028
H17   -1.451  -0.687  -0.026
H18   -2.705  0.278   1.900
H19   0.035   1.519   1.501
H20   1.154   -0.468  2.552
H21   0.166   -1.586  1.473